## Isomers (computed, gas phase, 298.15 K)

### C9H8F8N4OS2 (±1.4 kJ/mol)

| isomer | enthalpy above the lowest of these (kJ/mol) |
| --- | --- |
| C[C@@H](C(=O)N[C@@H](S)[C@@H](C(F)(F)F)C(F)(F)c1nnsn1)C(F)(F)F | 0.0 |
| C[C@@H](C(=O)N[C@@H](S)[C@H](C(F)(F)F)C(F)(F)c1nnsn1)C(F)(F)F | 2.6 |
| C[C@@H](C(=O)N[C@H](S)[C@@H](C(F)(F)F)C(F)(F)c1nnsn1)C(F)(F)F | 6.1 |
| C[C@@H](C(=O)N[C@H](S)[C@H](C(F)(F)F)C(F)(F)c1nnsn1)C(F)(F)F | 6.1 |

### C10H16BN3O5 (±3 kJ/mol)

| isomer | enthalpy above the lowest of these (kJ/mol) |
| --- | --- |
| C[C@@H](C#N)[C@H]1COC[C@@]1(/C=N/O)NC(=O)CB(O)O | 0.0 |
| N[C@@H](B(O)O)[C@@H]1CCCc2c[nH]cc2O[C@@H]1[N+](=O)[O-] | 168.8 |

### C8H13N3O (±2 kJ/mol)

| isomer | enthalpy above the lowest of these (kJ/mol) |
| --- | --- |
| CC(C)(C)c1nc(C(N)=O)c[nH]1 | 0.0 |
| CC(=O)Nc1c[nH]c(C(C)C)n1 | 27.4 |
| CC(C)c1cc(CN)nc(O)n1 | 59.5 |
| CN(C)[C@@H]1CCc2nnoc2C1 | 307.3 |
| C#CN1CCN(NC(C)=O)CC1 | 384.1 |

### C8H12N4O2S3 (±1.1 kJ/mol)

| isomer | enthalpy above the lowest of these (kJ/mol) |
| --- | --- |
| CS/C(=N\[C@@H]1CCSCSC1)Oc1nnon1 | 0.0 |
| CS/C(=N/[C@@H]1CCSCSC1)Oc1nnon1 | 5.5 |

### C16H27NOS (±1.2 kJ/mol)

| isomer | enthalpy above the lowest of these (kJ/mol) |
| --- | --- |
| CO[C@@]12SCC[C@@H](C)CC[C@@H]1[C@@H](C)[C@H](C)C[C@H]2C#N | 0.0 |
| CO[C@@]12SCC[C@@H](C)CC[C@H]1[C@@H](C)[C@@H](C)C[C@@H]2C#N | 14.3 |
| CO[C@@]12SCC[C@@H](C)CC[C@@H]1[C@@H](C)[C@@H](C)C[C@H]2C#N | 15.7 |
| CO[C@@]12SCC[C@@H](C)CC[C@@H]1[C@H](C)[C@H](C)C[C@@H]2C#N | 36.0 |

### C12H20S2 (±1 kJ/mol)

| isomer | enthalpy above the lowest of these (kJ/mol) |
| --- | --- |
| C1CC[C@@H]2SCC[C@@H]3CCC[C@@]32SC1 | 0.0 |
| C1CC[C@@H]2SCC[C@H]3CCC[C@]32SC1 | 1.0 |
| C1CC[C@@H]2SCC[C@@H]3CCC[C@]32SC1 | 14.0 |
| C1CC[C@@H]2SCC[C@H]3CCC[C@@]32SC1 | 32.3 |

### C10H12S (±0.9 kJ/mol)

| isomer | enthalpy above the lowest of these (kJ/mol) |
| --- | --- |
| C/C=C/c1cccc(SC)c1 | 0.0 |
| C/C=C\c1cccc(SC)c1 | 7.8 |

### C7H12O2 (±0.8 kJ/mol)

| isomer | enthalpy above the lowest of these (kJ/mol) |
| --- | --- |
| C[C@@H]1CCC[C@H]1C(=O)O | 0.0 |
| C[C@@H]1CCC[C@@H]1C(=O)O | 3.9 |